Enthalpies of isomers of C10H10BrNO (computed, gas phase, 298.15 K, machine-learned potential, ±0.6 kcal/mol)

isomer: relative enthalpy (kcal/mol)
Cc1ccc(/C=N/C(=O)CBr)cc1: 3.3
Cc1ccc(C[C@@](O)(Br)C#N)cc1: 6.3
Nc1ccc(/C=C/[C@@H](Br)C=O)cc1: 13.1
C=C(CO/C=C\Br)c1ccncc1: 41.4
O=C(CCc1ccccc1)/N=C\Br: 5.9
N#CC[C@@H](Br)COc1ccccc1: 12.4
N#CCC[C@@H](Br)Oc1ccccc1: 9.0
C=C(Br)CO/C=C\c1ccncc1: 37.6
Cc1ccc([C@@](O)(C#N)CBr)cc1: 5.3
C=CO[C@@H](Br)/C=C/c1ccncc1: 35.8
N#Cc1ccc(CC[C@@H](O)Br)cc1: 0.0
COc1ccc([C@@H](Br)CC#N)cc1: 12.9